Conformers, computed (isolated molecules, atoms numbered as in the SMILES, hydrogens last, ±0.1 kcal/mol):

CN(C=O)c1cc(S(=O)(=O)CO)cc(O)c1Br

conformer: shape | ΔE (kcal/mol)
- 1: C1-N2-C3-O4 3°; C1-N2-C5-C6 114°; C6-C7-S8-O9 -23°; C7-S8-C11-O12 69°; S8-C11-O12-H25 57° | 0.00
- 2: C1-N2-C3-O4 -6°; C1-N2-C5-C6 -48°; C6-C7-S8-O9 154°; C7-S8-C11-O12 68°; S8-C11-O12-H25 57° | 0.13
- 3: C1-N2-C3-O4 6°; C1-N2-C5-C6 50°; C6-C7-S8-O9 -156°; C7-S8-C11-O12 69°; S8-C11-O12-H25 57° | 0.16
- 4: C1-N2-C3-O4 6°; C1-N2-C5-C6 52°; C6-C7-S8-O9 22°; C7-S8-C11-O12 -68°; S8-C11-O12-H25 -57° | 0.28
- 5: C1-N2-C3-O4 180°; C1-N2-C5-C6 -70°; C6-C7-S8-O9 -156°; C7-S8-C11-O12 -69°; S8-C11-O12-H25 -55° | 1.10

CN(CB(O)O)/C(=C/[C@@H]1CCCS1)[C@@H]1OCC[C@H]2CC[C@H]21

- 1: C1-N2-C3-B4 159°; N2-C3-B4-O5 -26°; C3-B4-O5-H27 7°; C3-B4-O6-H28 177°; C1-N2-C7-C8 128° | 0.00
- 2: C1-N2-C3-B4 -67°; N2-C3-B4-O5 149°; C3-B4-O5-H27 177°; C3-B4-O6-H28 -1°; C1-N2-C7-C8 9° | 2.00
- 3: C1-N2-C3-B4 -156°; N2-C3-B4-O5 18°; C3-B4-O5-H27 -3°; C3-B4-O6-H28 -176°; C1-N2-C7-C8 95° | 6.96

CN(CB(O)O)/C(=C\[C@@H]1CCCS1)[C@@H]1OCC[C@@H]2CC[C@@H]21

- 1: C1-N2-C3-B4 -170°; N2-C3-B4-O5 -162°; C3-B4-O5-H27 -174°; C3-B4-O6-H28 -4°; C1-N2-C7-C8 78° | 0.00
- 2: C1-N2-C3-B4 -69°; N2-C3-B4-O5 152°; C3-B4-O5-H27 176°; C3-B4-O6-H28 -2°; C1-N2-C7-C8 86° | 1.88
- 3: C1-N2-C3-B4 -76°; N2-C3-B4-O5 -81°; C3-B4-O5-H27 -5°; C3-B4-O6-H28 3°; C1-N2-C7-C8 143° | 5.12
- 4: C1-N2-C3-B4 83°; N2-C3-B4-O5 -55°; C3-B4-O5-H27 174°; C3-B4-O6-H28 180°; C1-N2-C7-C8 -147° | 6.74
- 5: C1-N2-C3-B4 73°; N2-C3-B4-O5 6°; C3-B4-O5-H27 179°; C3-B4-O6-H28 -178°; C1-N2-C7-C8 98° | 11.79

CN(CB(O)O)c1cnn[nH]1

- 1: C1-N2-C3-B4 -134°; N2-C3-B4-O5 105°; C3-B4-O5-H17 -178°; C3-B4-O6-H18 176°; C1-N2-C7-C8 8°; hydrogen bond N11-H···O6 2.02 Å | 0.00
- 2: C1-N2-C3-B4 -65°; N2-C3-B4-O5 146°; C3-B4-O5-H17 -2°; C3-B4-O6-H18 -8°; C1-N2-C7-C8 155° | 0.16
- 3: C1-N2-C3-B4 77°; N2-C3-B4-O5 158°; C3-B4-O5-H17 177°; C3-B4-O6-H18 177°; C1-N2-C7-C8 -161° | 0.20
- 4: C1-N2-C3-B4 -84°; N2-C3-B4-O5 37°; C3-B4-O5-H17 -175°; C3-B4-O6-H18 -178°; C1-N2-C7-C8 -15° | 0.35